# Reaction enthalpies from bond strengths, calculated (isolated molecules, 298.15 K, bond dissociation enthalpies in kcal/mol, ±0.5 kcal/mol)

C=Cc1ccc(C(C)(C)C)s1 + BrBr -> C=CBr + CC(C)(C)c1ccc(Br)s1
Broken: C-C in C=Cc1ccc(C(C)(C)C)s1 121.9, Br-Br in BrBr 46.0
Formed: C-Br in C=CBr 79.8, C-Br in CC(C)(C)c1ccc(Br)s1 83.7
ΔH = 167.9 - 163.5 = 4.4 kcal/mol

CCCCCCSC + ClCl -> Cl + CCCCC(Cl)CSC
Broken: H-C in CCCCCCSC 97.2, Cl-Cl in ClCl 57.8
Formed: H-Cl in Cl 103.0, C-Cl in CCCCC(Cl)CSC 83.8
ΔH = 155.0 - 186.8 = -31.8 kcal/mol

C=C(C)CC(CN)OC(C)=O + C -> C=C(C)CC(CC)OC(C)=O + N
Broken: C-N in C=C(C)CC(CN)OC(C)=O 87.1, C-H in C 104.7
Formed: C-C in C=C(C)CC(CC)OC(C)=O 91.2, N-H in N 107.2
ΔH = 191.8 - 198.4 = -6.6 kcal/mol

Nc1ccc([N+](=O)[O-])s1 + F -> NF + O=[N+]([O-])c1cccs1
Broken: N-C in Nc1ccc([N+](=O)[O-])s1 107.1, F-H in F 136.3
Formed: N-F in NF 69.7, C-H in O=[N+]([O-])c1cccs1 117.7
ΔH = 243.4 - 187.4 = 56.0 kcal/mol